A distorted molecule, computed positions (Å) and forces (eV/Å, ±0.009). Atoms in the order of the SMILES, hydrogens last

O=C(O)[C@@H](N[C@H]1CO1)[N+](=O)[O-]:

Energy above the relaxed shape: 4.06 eV

Positions:
O1 -1.64 0.72 2.06
C2 -1.52 -0.33 1.50
O3 -2.06 -1.49 1.89
C4 -0.68 -0.54 0.25
N5 -0.25 0.70 -0.26
C6 0.53 0.65 -1.44
C7 1.54 1.65 -1.71
O8 1.92 0.32 -1.35
N9 0.45 -1.14 0.86
O10 1.19 -1.03 1.58
O11 0.62 -2.51 0.09
H12 -2.53 -1.32 2.72
H13 -1.21 -1.13 -0.50
H14 0.11 1.30 0.46
H15 0.02 0.15 -2.26
H16 1.76 1.93 -2.73
H17 1.74 2.40 -0.96

Forces:
O1 0.16 0.13 0.20
C2 -1.51 0.34 -0.11
O3 0.12 0.09 -0.01
C4 -1.55 2.82 0.94
N5 -0.42 1.06 -0.55
C6 0.03 -0.14 -0.07
C7 0.03 0.06 0.01
O8 -0.01 0.04 0.05
N9 -8.46 -13.55 -16.49
O10 12.28 5.50 14.25
O11 -1.39 4.00 1.48
H12 -0.01 0.01 0.02
H13 0.77 -0.51 0.33
H14 -0.05 0.13 -0.06
H15 0.02 0.00 0.02
H16 -0.01 0.00 0.01
H17 0.00 0.02 -0.01